## Calculated bond strengths of O=CCCB(O)O (isolated molecules, 298.15 K, ±1.8 kJ/mol)

| bond | radicals formed | bond dissociation enthalpy (kJ/mol) |
| --- | --- | --- |
| C-C | [CH]=O + [CH2]CB(O)O | 356 |
| C-C | [CH2]C=O + [CH2]B(O)O | 338 |
| C-B | [CH2]CC=O + O[B]O | 442 |
| B-O | O=CCC[B]O + [OH] | 629 |
| C-H | O=[C]CCB(O)O + [H] | 380 |
| C-H | O=C[CH]CB(O)O + [H] | 365 |
| C-H | O=CC[CH]B(O)O + [H] | 404 |
| O-H | [O]B(O)CCC=O + [H] | 480 |